## Enthalpies of isomers, calculated (isolated molecules, 298.15 K, ±1 kJ/mol)

### C16H16OS

{"isomer": "C=C[C@H](OC/C=C/c1ccccc1)c1cccs1", "delta_h_relative_to_the_lowest_isomer_listed_kj_per_mol": 0}
{"isomer": "C=C[C@H](OC/C=C\\c1ccccc1)c1cccs1", "delta_h_relative_to_the_lowest_isomer_listed_kj_per_mol": 7}

### C8H12Si

{"isomer": "CC[SiH2]c1ccccc1", "delta_h_relative_to_the_lowest_isomer_listed_kj_per_mol": 0}
{"isomer": "C#C[C@H]1C=CCC[C@H]1[SiH3]", "delta_h_relative_to_the_lowest_isomer_listed_kj_per_mol": 242}
{"isomer": "CC#C/C(=C\\[SiH3])C1CC1", "delta_h_relative_to_the_lowest_isomer_listed_kj_per_mol": 310}
{"isomer": "C#CC[C@H]1C[C@@H]1/C=C/[SiH3]", "delta_h_relative_to_the_lowest_isomer_listed_kj_per_mol": 335}

### C7H11F3O2

{"isomer": "CC(C)/C=C\\OCOC(F)(F)F", "delta_h_relative_to_the_lowest_isomer_listed_kj_per_mol": 0}
{"isomer": "CC(C)/C=C/OCOC(F)(F)F", "delta_h_relative_to_the_lowest_isomer_listed_kj_per_mol": 1}

### C8H16N2O2

{"isomer": "C[C@H]1C[C@@H](CC(=O)O)NC[C@@H]1N", "delta_h_relative_to_the_lowest_isomer_listed_kj_per_mol": 0}
{"isomer": "C[C@H]1C[C@@H](CC(=O)O)NC[C@H]1N", "delta_h_relative_to_the_lowest_isomer_listed_kj_per_mol": 0}
{"isomer": "C[C@H]1C[C@H](CC(=O)O)NC[C@@H]1N", "delta_h_relative_to_the_lowest_isomer_listed_kj_per_mol": 7}
{"isomer": "C[C@H]1C[C@H](CC(=O)O)NC[C@H]1N", "delta_h_relative_to_the_lowest_isomer_listed_kj_per_mol": 10}